Conformers (calculated, isolated molecules, atoms numbered as in the SMILES, hydrogens last, machine-learned potential, ±0.004 eV)

**CC(=O)[C@@H]1CCC[C@H](NC(=O)c2ccc3ccccc3c2)SCC1**

conformer,shape,relative energy (eV)
1,C1-C2-C4-C5 -88°; C7-C8-N9-C10 75°; C8-N9-C10-O11 -8°; N9-C10-C12-C13 19°,0.000
2,C1-C2-C4-C5 -78°; C7-C8-N9-C10 86°; C8-N9-C10-O11 -6°; N9-C10-C12-C13 20°,0.001
3,C1-C2-C4-C5 -153°; C7-C8-N9-C10 83°; C8-N9-C10-O11 0°; N9-C10-C12-C13 14°,0.025
4,C1-C2-C4-C5 -82°; C7-C8-N9-C10 79°; C8-N9-C10-O11 -6°; N9-C10-C12-C13 -159°,0.028
5,C1-C2-C4-C5 -42°; C7-C8-N9-C10 79°; C8-N9-C10-O11 -7°; N9-C10-C12-C13 17°,0.028

**CC(=O)[C@@H]1CCC[C@@](NCc2ccncc2)([C@H](F)c2nnns2)S1**

conformer,shape,relative energy (eV)
1,C1-C2-C4-C5 -22°; C7-C8-N9-C10 62°; C8-N9-C10-C11 -177°; N9-C10-C11-C12 -179°; C7-C8-C17-F18 -169°; C2 on C4 axial; N9 on C8 axial; C17 on C8 equatorial,0.000
2,C1-C2-C4-C5 -177°; C7-C8-N9-C10 54°; C8-N9-C10-C11 177°; N9-C10-C11-C12 -96°; C7-C8-C17-F18 -42°; C2 on C4 axial; N9 on C8 axial; C17 on C8 equatorial,0.033
3,C1-C2-C4-C5 -107°; C7-C8-N9-C10 58°; C8-N9-C10-C11 178°; N9-C10-C11-C12 110°; C7-C8-C17-F18 -43°; C2 on C4 equatorial; N9 on C8 equatorial; C17 on C8 axial,0.089
4,C1-C2-C4-C5 -179°; C7-C8-N9-C10 -180°; C8-N9-C10-C11 178°; N9-C10-C11-C12 -78°; C7-C8-C17-F18 61°,0.094
5,C1-C2-C4-C5 57°; C7-C8-N9-C10 -58°; C8-N9-C10-C11 -171°; N9-C10-C11-C12 -59°; C7-C8-C17-F18 -172°,0.106

**CC(=O)[C@@H]1CCC[C@@H](O)N[C@@]1(C)Oc1cncc(S)c1**

conformer,shape,relative energy (eV)
1,C1-C2-C4-C5 -137°; C7-C8-O9-H32 175°; N10-C11-O13-C14 -74°; C11-O13-C14-C15 -107°; C17-C18-S19-H39 -2°,0.000
2,C1-C2-C4-C5 -124°; C7-C8-O9-H32 174°; N10-C11-O13-C14 -79°; C11-O13-C14-C15 80°; C17-C18-S19-H39 175°,0.023
3,C1-C2-C4-C5 -132°; C7-C8-O9-H32 71°; N10-C11-O13-C14 175°; C11-O13-C14-C15 83°; C17-C18-S19-H39 4°,0.027
4,C1-C2-C4-C5 34°; C7-C8-O9-H32 71°; N10-C11-O13-C14 174°; C11-O13-C14-C15 -103°; C17-C18-S19-H39 -6°,0.100
5,C1-C2-C4-C5 36°; C7-C8-O9-H32 71°; N10-C11-O13-C14 177°; C11-O13-C14-C15 83°; C17-C18-S19-H39 -1°,0.104

**CC(=O)[C@@H]1CCC[C@@H](O)N[C@]1(C)Oc1cncc(S)c1**

conformer,shape,relative energy (eV)
1,C1-C2-C4-C5 31°; C7-C8-O9-H32 -35°; N10-C11-O13-C14 76°; C11-O13-C14-C15 -78°; C17-C18-S19-H39 0°,0.000
2,C1-C2-C4-C5 31°; C7-C8-O9-H32 169°; N10-C11-O13-C14 65°; C11-O13-C14-C15 -95°; C17-C18-S19-H39 -172°,0.021
3,C1-C2-C4-C5 33°; C7-C8-O9-H32 159°; N10-C11-O13-C14 61°; C11-O13-C14-C15 88°; C17-C18-S19-H39 -172°,0.025
4,C1-C2-C4-C5 50°; C7-C8-O9-H32 -177°; N10-C11-O13-C14 59°; C11-O13-C14-C15 170°; C17-C18-S19-H39 5°,0.026
5,C1-C2-C4-C5 47°; C7-C8-O9-H32 -179°; N10-C11-O13-C14 57°; C11-O13-C14-C15 -8°; C17-C18-S19-H39 176°,0.060